# Calculated bond strengths (gas phase, 298.15 K, some bonds left out, from a machine-learned potential, ±0.02 eV)

## NC(CO)C(=O)OCCc1ccccc1

bond  radicals formed                                     bond dissociation enthalpy (eV)
C-H   NC(CO)C(=O)OCCc1cc[c]cc1 + hydrogen atom, [H]       4.900
C-H   NC(CO)C(=O)OCCc1c[c]ccc1 + hydrogen atom, [H]       4.886
C-H   NC(CO)C(=O)OCCc1[c]cccc1 + hydrogen atom, [H]       4.886
O-H   NC(C[O])C(=O)OCCc1ccccc1 + hydrogen atom, [H]       4.634
C-C   [CH2]COC(=O)C(N)CO + phenyl radical, [c]1ccccc1     4.510
N-H   [NH]C(CO)C(=O)OCCc1ccccc1 + hydrogen atom, [H]      4.404
C-O   NC([C]=O)CO + [O]CCc1ccccc1                         4.365
C-H   NC(CO)C(=O)O[CH]Cc1ccccc1 + hydrogen atom, [H]      4.292
C-O   [CH2]C(N)C(=O)OCCc1ccccc1 + hydroxyl radical, [OH]  4.206
C-H   NC([CH]O)C(=O)OCCc1ccccc1 + hydrogen atom, [H]      4.074
C-H   NC(CO)C(=O)OC[CH]c1ccccc1 + hydrogen atom, [H]      3.861
C-C   N[CH]CO + O=[C]OCCc1ccccc1                          3.808
C-N   amino radical, [NH2] + O=C([CH]CO)OCCc1ccccc1       3.581
C-H   N[C](CO)C(=O)OCCc1ccccc1 + hydrogen atom, [H]       3.541
C-C   [CH2]OC(=O)C(N)CO + benzyl radical, [CH2]c1ccccc1   3.394
C-C   N[CH]C(=O)OCCc1ccccc1 + [CH2]O                      3.036

## C#Cc1cccnc1C=C

bond  radicals formed                         bond dissociation enthalpy (eV)
C-C   [C]#C + C=Cc1[c]cccn1                   6.044
C-H   [C]#Cc1cccnc1C=C + hydrogen atom, [H]   5.664
C-H   C#Cc1c[c]cnc1C=C + hydrogen atom, [H]   4.932
C-C   C#Cc1[c]nccc1 + vinyl radical, [CH]=C   4.918
C-H   C#Cc1[c]ccnc1C=C + hydrogen atom, [H]   4.915
C-H   [CH]=Cc1ncccc1C#C + hydrogen atom, [H]  4.861
C-H   C#Cc1cc[c]nc1C=C + hydrogen atom, [H]   4.640
C-H   C#Cc1cccnc1[C]=C + hydrogen atom, [H]   4.576

## CN(C)CC=CCCl

bond  radicals formed                        bond dissociation enthalpy (eV)
C-H   CN(C)C[C]=CCCl + hydrogen atom, [H]    4.757
C-H   CN(C)CC=[C]CCl + hydrogen atom, [H]    4.728
C-C   [CH]=CCN(C)C + [CH2]Cl                 4.332
C-C   [CH2]N(C)C + [CH]=CCCl                 4.074
C-H   [CH2]N(C)CC=CCCl + hydrogen atom, [H]  4.037
C-H   CN(C)CC=C[CH]Cl + hydrogen atom, [H]   3.686
C-N   methyl radical, [CH3] + C[N]CC=CCCl    3.446
C-H   CN(C)[CH]C=CCCl + hydrogen atom, [H]   3.382
C-Cl  [CH2]C=CCN(C)C + chlorine atom, [Cl]   3.030
C-N   C[N]C + [CH2]C=CCCl                    2.820

## CC(C)(C)C1CCCC(S(C)(=O)=O)N1

bond  radicals formed                                        bond dissociation enthalpy (eV)
C-H   [CH2]S(=O)(=O)C1CCCC(C(C)(C)C)N1 + hydrogen atom, [H]  4.520
C-H   [CH2]C(C)(C)C1CCCC(S(C)(=O)=O)N1 + hydrogen atom, [H]  4.416
C-H   CC(C)(C)C1[CH]CCC(S(C)(=O)=O)N1 + hydrogen atom, [H]   4.334
C-H   CC(C)(C)C1C[CH]CC(S(C)(=O)=O)N1 + hydrogen atom, [H]   4.318
N-H   CC(C)(C)C1CCCC(S(C)(=O)=O)[N]1 + hydrogen atom, [H]    4.156
C-H   CC(C)(C)[C]1CCCC(S(C)(=O)=O)N1 + hydrogen atom, [H]    3.994
C-H   CC(C)(C)C1CCC[C](S(C)(=O)=O)N1 + hydrogen atom, [H]    3.779
C-C   methyl radical, [CH3] + C[C](C)C1CCCC(S(C)(=O)=O)N1    3.776
C-C   tert-butyl radical, C[C](C)C + CS(=O)(=O)C1CCC[CH]N1   3.461
C-S   CC(C)(C)C1CCC[CH]N1 + C[S](=O)=O                       2.916
C-S   CC(C)(C)C1CCCC([S](=O)=O)N1 + methyl radical, [CH3]    2.825

## COC(=O)c1ccc(-c2ccccc2)nn1

bond  radicals formed                                      bond dissociation enthalpy (eV)
C-C   COC(=O)c1cc[c]nn1 + phenyl radical, [c]1ccccc1       5.047
C-H   COC(=O)c1[c]cc(-c2ccccc2)nn1 + hydrogen atom, [H]    4.915
C-H   COC(=O)c1ccc(-c2cc[c]cc2)nn1 + hydrogen atom, [H]    4.897
C-H   COC(=O)c1ccc(-c2c[c]ccc2)nn1 + hydrogen atom, [H]    4.892
C-H   COC(=O)c1ccc(-c2[c]cccc2)nn1 + hydrogen atom, [H]    4.835
C-H   COC(=O)c1c[c]c(-c2ccccc2)nn1 + hydrogen atom, [H]    4.779
C-C   CO[C]=O + [c]1ccc(-c2ccccc2)nn1                      4.407
C-O   methoxy radical, C[O] + O=[C]c1ccc(-c2ccccc2)nn1     4.376
C-H   [CH2]OC(=O)c1ccc(-c2ccccc2)nn1 + hydrogen atom, [H]  4.307
C-O   methyl radical, [CH3] + [O]C(=O)c1ccc(-c2ccccc2)nn1  3.836

## CCCCCCC#N

bond  radicals formed                       bond dissociation enthalpy (eV)
C-C   [CH2]CCCCC + [C]#N                    5.271
C-H   [CH2]CCCCCC#N + hydrogen atom, [H]    4.401
C-H   CCCC[CH]CC#N + hydrogen atom, [H]     4.353
C-H   CCC[CH]CCC#N + hydrogen atom, [H]     4.305
C-H   CC[CH]CCCC#N + hydrogen atom, [H]     4.298
C-H   C[CH]CCCCC#N + hydrogen atom, [H]     4.287
C-H   CCCCC[CH]C#N + hydrogen atom, [H]     4.041
C-C   [CH2]CCC + [CH2]CC#N                  3.933
C-C   methyl radical, [CH3] + [CH2]CCCCC#N  3.885
C-C   [CH2]CC + [CH2]CCC#N                  3.877
C-C   ethyl radical, [CH2]C + [CH2]CCCC#N   3.836
C-C   [CH2]CCCC + [CH2]C#N                  3.624

## glycerol, OCC(O)CO

bond  radicals formed                       bond dissociation enthalpy (eV)
O-H   [O]C(CO)CO + hydrogen atom, [H]       4.666
O-H   [O]CC(O)CO + hydrogen atom, [H]       4.559
C-O   OC[CH]CO + hydroxyl radical, [OH]     4.296
C-O   hydroxyl radical, [OH] + [CH2]C(O)CO  4.169
C-H   OC[C](O)CO + hydrogen atom, [H]       4.146
C-H   O[CH]C(O)CO + hydrogen atom, [H]      4.061
C-C   [CH2]O + O[CH]CO                      3.684

## c1ccc(-c2cccnn2)cc1

bond  radicals formed                             bond dissociation enthalpy (eV)
C-C   phenyl radical, [c]1ccccc1 + [c]1cccnn1     5.002
C-H   [c]1ccc(-c2cccnn2)cc1 + hydrogen atom, [H]  4.897
C-H   [c]1cccc(-c2cccnn2)c1 + hydrogen atom, [H]  4.890
C-H   [c]1ccccc1-c1cccnn1 + hydrogen atom, [H]    4.832
C-H   [c]1cnnc(-c2ccccc2)c1 + hydrogen atom, [H]  4.823
C-H   [c]1ccnnc1-c1ccccc1 + hydrogen atom, [H]    4.761
C-H   [c]1ccc(-c2ccccc2)nn1 + hydrogen atom, [H]  4.735